Bonds broken and formed (computed, isolated molecules, 298.15 K, bond dissociation enthalpies in kcal/mol, machine-learned potential, ±0.5 kcal/mol):

CN(C)c1cc(S)no1 + C -> Cc1cc(N(C)C)on1 + S: ΔH -3.7 kcal/mol
  broken: C-S in CN(C)c1cc(S)no1 91.3, C-H in C 104.7
  formed: C-C in Cc1cc(N(C)C)on1 108.8, S-H in S 90.9

COc1cc(F)on1 + O -> COc1cc(O)on1 + F: ΔH -7.1 kcal/mol
  broken: C-F in COc1cc(F)on1 129.7, O-H in O 118.6
  formed: C-O in COc1cc(O)on1 119.1, F-H in F 136.3

COc1cc(SC)on1 + Cl -> CSc1cc(OCCl)no1 + [H][H]: ΔH 15.9 kcal/mol
  broken: C-H in COc1cc(SC)on1 99.6, Cl-H in Cl 103.0
  formed: C-Cl in CSc1cc(OCCl)no1 82.6, H-H in [H][H] 104.1